**Computed vibrations (gas phase, harmonic)**

**CC(=O)Nc1nccc(CO)n1, C7H9N3O2**

Vibrational wavenumbers, cm⁻¹: 37, 47, 75, 130, 170, 201, 218, 220, 350, 378, 391, 441, 458, 560, 564, 615, 627, 696, 703, 810, 817, 825, 858, 1000, 1006, 1023, 1035, 1054, 1066, 1120, 1123, 1216, 1268, 1271, 1316, 1324, 1362, 1377, 1418, 1460, 1464, 1482, 1502, 1514, 1545, 1628, 1638, 1768, 3015, 3044, 3072, 3150, 3179, 3183, 3218, 3603, 3724
Zero-point energy: 432.8 kJ/mol
Entropy at 298.15 K (vibrations below 60 cm^-1 counted as 60): 441.7 J/(mol K)
Rotational constants (GHz): 1.884, 0.547, 0.426

**C=C(C)c1ccc(CC)o1, C9H12O**

Vibrational wavenumbers, cm⁻¹: 50, 71, 121, 152, 186, 195, 222, 313, 366, 396, 488, 494, 584, 642, 650, 700, 757, 788, 802, 852, 905, 928, 956, 981, 1004, 1023, 1036, 1072, 1082, 1097, 1173, 1228, 1253, 1297, 1354, 1365, 1403, 1414, 1423, 1444, 1484, 1489, 1504, 1505, 1514, 1582, 1642, 1690, 3038, 3044, 3046, 3096, 3101, 3124, 3131, 3137, 3159, 3253, 3254, 3267
Zero-point energy: 492.4 kJ/mol
Entropy at 298.15 K (vibrations below 60 cm^-1 counted as 60): 416.3 J/(mol K)
Rotational constants (GHz): 2.824, 0.821, 0.668